## Conformers, calculated (gas phase, atoms numbered as in the SMILES, hydrogens last, machine-learned potential, ±0.4 kJ/mol)

### Cc1ccc2nc(CO)[nH]c2c1

conformer: shape | energy above the lowest (kJ/mol)
1: N6-C7-C8-O9 -148°; C7-C8-O9-H20 72° | 0.0
2: N6-C7-C8-O9 145°; C7-C8-O9-H20 -70° | 0.2
3: N6-C7-C8-O9 180°; C7-C8-O9-H20 179° | 1.5

### N#Cc1coc(CO)n1

1: O5-C6-C7-O8 -176°; C6-C7-O8-H13 -9°; hydrogen bond O8-H···N9 2.20 Å | 0.0
2: O5-C6-C7-O8 55°; C6-C7-O8-H13 -68° | 4.4
3: O5-C6-C7-O8 -61°; C6-C7-O8-H13 173° | 7.7

### C=C(C)C(=O)CC(=O)S(C)(=O)=O

1: C1-C2-C4-O5 177°; C2-C4-C6-C7 -72°; C4-C6-C7-O8 -30°; C6-C7-S9-C10 178° | 0.0
2: C1-C2-C4-O5 177°; C2-C4-C6-C7 -173°; C4-C6-C7-O8 -102°; C6-C7-S9-C10 -129° | 1.6

### O=CC/N=C/CCc1ccccc1

1: O1-C2-C3-N4 -150°; C2-C3-N4-C5 126°; N4-C5-C6-C7 0°; C5-C6-C7-C8 178°; C6-C7-C8-C9 -91° | 0.0
2: O1-C2-C3-N4 17°; C2-C3-N4-C5 -87°; N4-C5-C6-C7 -105°; C5-C6-C7-C8 -62°; C6-C7-C8-C9 -83° | 1.0
3: O1-C2-C3-N4 147°; C2-C3-N4-C5 -125°; N4-C5-C6-C7 -108°; C5-C6-C7-C8 -60°; C6-C7-C8-C9 -79° | 1.2
4: O1-C2-C3-N4 -151°; C2-C3-N4-C5 129°; N4-C5-C6-C7 -109°; C5-C6-C7-C8 -59°; C6-C7-C8-C9 -75° | 1.6
5: O1-C2-C3-N4 149°; C2-C3-N4-C5 -126°; N4-C5-C6-C7 -115°; C5-C6-C7-C8 -178°; C6-C7-C8-C9 91° | 2.0